Reaction enthalpies from bond strengths, calculated (gas phase, 298.15 K, bond dissociation enthalpies in kJ/mol, from a machine-learned potential, ±2 kJ/mol):

CC(C)COC(=O)c1cccc(Cl)c1 + Br (hydrogen bromide) -> CC(C)Br + COC(=O)c1cccc(Cl)c1; broken C-C in CC(C)COC(=O)c1cccc(Cl)c1 370.6, Br-H in Br (hydrogen bromide) 364.7; formed C-Br in CC(C)Br 297.8, C-H in COC(=O)c1cccc(Cl)c1 415.8; ΔH 735.3 - 713.6 = 21.7 kJ/mol

COc1ccc(Br)nc1 + CCl (chloromethane) -> COC (dimethyl ether) + Clc1ccc(Br)nc1; broken O-C in COc1ccc(Br)nc1 427.6, C-Cl in CCl (chloromethane) 349.7; formed O-C in COC (dimethyl ether) 349.5, C-Cl in Clc1ccc(Br)nc1 404.4; ΔH 777.3 - 753.9 = 23.4 kJ/mol